Bonds broken and formed (computed, isolated molecules, 298.15 K, bond dissociation enthalpies in kcal/mol, ±0.5 kcal/mol)

Oc1cccc(NCBr)c1 + [H][H] (hydrogen) -> NCBr + Oc1ccccc1 (phenol): ΔH -8.9 kcal/mol
  broken: N-C in Oc1cccc(NCBr)c1 103.8, H-H in [H][H] (hydrogen) 104.1
  formed: N-H in NCBr 104.2, C-H in Oc1ccccc1 (phenol) 112.6